# Computed bond dissociation enthalpy by substituent (isolated molecules, 298.15 K, ±0.02 eV)

| substituent | molecule | product | bond dissociation enthalpy (eV) |
| --- | --- | --- | --- |
| carboxy | CS(=O)(=O)c1cccc(C(=O)O)c1 | CS(=O)(=O)c1[c]ccc(C(=O)O)c1 + [H] | 4.972 |
| hydroxymethyl | CS(=O)(=O)c1cccc(CO)c1 | CS(=O)(=O)c1[c]ccc(CO)c1 + [H] | 4.977 |
| phenyl | CS(=O)(=O)c1cccc(-c2ccccc2)c1 | CS(=O)(=O)c1[c]ccc(-c2ccccc2)c1 + [H] | 4.979 |
| mercapto | CS(=O)(=O)c1cccc(S)c1 | CS(=O)(=O)c1[c]ccc(S)c1 + [H] | 4.992 |
| chloro | CS(=O)(=O)c1cccc(Cl)c1 | CS(=O)(=O)c1[c]ccc(Cl)c1 + [H] | 4.995 |

| substituent | molecule | product | bond dissociation enthalpy (eV) |
| --- | --- | --- | --- |
| chloro | CC(C)c1cccc(CCl)c1 | CC(C)c1cccc([CH]Cl)c1 + [H] | 3.745 |
| H | Cc1cccc(C(C)C)c1 | [CH2]c1cccc(C(C)C)c1 + [H] | 3.876 |
| aminomethyl | CC(C)c1cccc(CCN)c1 | CC(C)c1cccc([CH]CN)c1 + [H] | 3.891 |
| methoxymethyl | COCCc1cccc(C(C)C)c1 | COC[CH]c1cccc(C(C)C)c1 + [H] | 3.892 |
| trifluoromethyl | CC(C)c1cccc(CC(F)(F)F)c1 | CC(C)c1cccc([CH]C(F)(F)F)c1 + [H] | 3.965 |

| substituent | molecule | product | bond dissociation enthalpy (eV) |
| --- | --- | --- | --- |
| phenyl | ClCC#CCc1ccccc1 | ClCC#C[CH]c1ccccc1 + [H] | 3.404 |
| ethynyl | C#CCC#CCCl | C#C[CH]C#CCCl + [H] | 3.502 |
| acetyl | CC(=O)CC#CCCl | CC(=O)[CH]C#CCCl + [H] | 3.631 |
| methoxycarbonyl | COC(=O)CC#CCCl | COC(=O)[CH]C#CCCl + [H] | 3.703 |
| benzyl | ClCC#CCCc1ccccc1 | ClCC#C[CH]Cc1ccccc1 + [H] | 3.898 |